Calculated positions (Å) and forces (eV/Å, ±0.009), a distorted molecule. Atoms in the order of the SMILES, hydrogens last

OB(O)COCOCc1ccncc1:

Energy above the relaxed shape: 0.380 eV

{"atoms": ["O", "B", "O", "C", "O", "C", "O", "C", "C", "C", "C", "N", "C", "C", "H", "H", "H", "H", "H", "H", "H", "H", "H", "H", "H", "H"],
 "positions": [[-1.592, 2.339, 1.829], [-1.616, 1.156, 1.161], [-2.233, 1.052, -0.041], [-0.905, -0.097, 1.816], [-1.114, -1.222, 0.957], [-0.256, -2.312, 1.147], [0.648, -2.482, 0.095], [1.599, -1.44, -0.026], [1.111, -0.266, -0.834], [0.314, -0.448, -1.961], [-0.062, 0.661, -2.704], [0.299, 1.915, -2.411], [1.059, 2.08, -1.329], [1.425, 1.013, -0.603], [-2.036, 3.032, 1.337], [-2.126, 0.16, -0.388], [-1.304, -0.305, 2.813], [0.163, 0.108, 1.937], [0.284, -2.192, 2.093], [-0.851, -3.223, 1.156], [1.928, -1.105, 0.964], [2.459, -1.882, -0.529], [-0.014, -1.439, -2.242], [-0.683, 0.541, -3.582], [1.342, 3.098, -1.095], [2.099, 1.24, 0.351]],
 "forces": [[0.009, -0.024, 0.008], [-0.004, -0.007, -0.005], [0.006, -0.001, 0.009], [0.008, 0.01, 0.017], [-0.007, -0.011, -0.018], [-0.024, -0.025, 0.028], [0.039, 0.078, -0.051], [0.057, 0.092, 0.09], [-1.076, -1.87, -1.26], [-0.168, -0.432, -0.143], [-0.009, 0.04, -0.051], [-0.245, 0.276, -0.392], [-1.07, 0.987, -1.75], [3.85, 1.368, 5.422], [-0.013, 0.024, -0.013], [-0.005, 0.002, 0.0], [0.003, 0.004, -0.004], [0.003, 0.007, -0.003], [-0.004, 0.001, -0.006], [0.013, 0.024, 0.002], [0.005, 0.018, 0.001], [-0.018, 0.021, 0.001], [-0.038, 0.008, -0.058], [-0.001, 0.0, 0.001], [0.072, -0.119, 0.133], [-1.382, -0.473, -1.96]]}